**Conformers of O=S(=O)(N[C@]12CCCC[C@H]1SCS2)[C@@H]1CCOC1, computed (isolated molecules, atoms numbered as in the SMILES, hydrogens last, from a machine-learned potential, ±0.1 kcal/mol)**

conformer,shape,energy above the lowest (kcal/mol)
1,O1-S2-N4-C5 -144°; S2-N4-C5-C6 70°; O1-S2-C14-C15 64°; N4 on C5 equatorial; S13 on C5 axial; S11 on C10 equatorial,0.00
2,O1-S2-N4-C5 46°; S2-N4-C5-C6 -50°; O1-S2-C14-C15 -178°; N4 on C5 equatorial; S13 on C5 axial; S11 on C10 equatorial,0.23
3,O1-S2-N4-C5 14°; S2-N4-C5-C6 58°; O1-S2-C14-C15 -176°; N4 on C5 equatorial; S13 on C5 axial; S11 on C10 equatorial,0.46
4,O1-S2-N4-C5 -113°; S2-N4-C5-C6 -71°; O1-S2-C14-C15 -56°; N4 on C5 equatorial; S13 on C5 axial; S11 on C10 equatorial,1.20
5,O1-S2-N4-C5 -118°; S2-N4-C5-C6 -68°; O1-S2-C14-C15 -179°; N4 on C5 equatorial; S13 on C5 axial; S11 on C10 equatorial,1.72